Computed reaction energies (isolated molecules, 298.15 K, from a machine-learned potential, ±3 kJ/mol):

reaction: ΔH (kJ/mol); Gibbs energy of reaction (kJ/mol)
O=C1C=CC=CC1OC(F)(F)F + BrBr -> O=C1C=CC(Br)C(Br)C1OC(F)(F)F: -103.9; -54.0
O=C1C=CC=CC1OC(F)(F)F + [H][H] -> O=C1CCC=CC1OC(F)(F)F: -102.7; -66.2
O=C1C=CC=CC1OC(F)(F)F + [H][H] -> O=C1C=CCCC1OC(F)(F)F: -120.7; -83.5
O=C1C=CC=CC1OC(F)(F)F + O -> OC1(O)C=CC=CC1OC(F)(F)F: -15.0; 34.1
O=C1C=CC=CC1Oc1ccccc1 + ClCl -> O=C1C=CC=CC1Oc1ccc(Cl)cc1 + Cl: -121.7; -119.3
O=C1C=CC=CC1Oc1ccccc1 + [H][H] -> OC1C=CC=CC1Oc1ccccc1: -64.6; -28.4
O=C1C=CC=CC1Oc1ccccc1 + BrBr -> O=C1C=CC(Br)C(Br)C1Oc1ccccc1: -105.4; -56.5
O=C1C=CC=CC1Oc1ccccc1 + [H][H] -> O=C1C=CCCC1Oc1ccccc1: -119.6; -83.1
O=C1C=CC=CC1S + BrBr -> O=C1C(S)C=CC(Br)C1Br: -79.6; -31.7
O=C1C=CC=CC1S + Br -> O=C1C=CC(Br)CC1S: -56.3; -10.5
O=C1C=CC=CC1S + CO -> COC1(O)C=CC=CC1S: -27.1; 29.7
O=C1C=CC=CC1S + Cl -> O=C1C(S)C=CCC1Cl: -27.1; 18.0